# Reaction thermochemistry (calculated, isolated molecules, 298.15 K, ±3 kJ/mol)

reaction: ΔH (kJ/mol) | ΔG (kJ/mol)
- CO[SiH2]C#N + chlorine, ClCl -> N#C[SiH2]OCCl + hydrogen chloride, Cl: -126.5 | -121.7
- CO[SiH2]C#N + water, O -> CO[SiH2]C(N)=O: -27.6 | 17.5
- CS(=O)(=O)c1cccc(C=CCF)c1 + chlorine, ClCl -> CS(=O)(=O)c1cccc(C=CC(F)Cl)c1 + hydrogen chloride, Cl: -126.6 | -123.3
- CS(=O)(=O)c1cccc(C=CCF)c1 + water, O -> CS(=O)(=O)c1cccc(C(O)CCF)c1: -38.7 | 9.6
- CS(=O)(=O)c1cccc(C=CCF)c1 + chlorine, ClCl -> O=S(=O)(CCl)c1cccc(C=CCF)c1 + hydrogen chloride, Cl: -96.5 | -93.2
- CS(=O)(=O)c1cccc(C=CCF)c1 + hydrogen, [H][H] -> CS(=O)(=O)c1cccc(CCCF)c1: -119.0 | -80.6